Electron affinities of radicals (calculated, gas phase, 298.15 K, ±2 kJ/mol)

| radical | anion | electron affinity (kJ/mol) |
| --- | --- | --- |
| [NH]c1cccc(C=CCBr)c1 | [NH-]c1cccc(C=CCBr)c1 | 186.0 |
| [O]CNc1cccc(F)c1 | [O-]CNc1cccc(F)c1 | 250.7 |
| OC[N]c1cccc(F)c1 | OC[N-]c1cccc(F)c1 | 205.9 |
| O=C([N]c1cccnc1)c1scc2ccccc12 | O=C([N-]c1cccnc1)c1scc2ccccc12 | 314.7 |
| CC(C)c1ccc2c(c1)[N]C=C2 | CC(C)c1ccc2cc[n-]c2c1 | 231.9 |
| CN(C)C1=N[N]C(Br)=C1 | CN(C)c1cc(Br)[n-]n1 | 240.5 |
| COC(C)([O])c1ccc(F)cc1 | COC(C)([O-])c1ccc(F)cc1 | 273.6 |
| CN=C(CCC[O])OC | CN=C(CCC[O-])OC | 209.1 |